**Conformers (computed, isolated molecules, atoms numbered as in the SMILES, hydrogens last, ±0.4 kJ/mol)**

C=Cc1ccc2ccc(C(=O)OC)cc2n1:

| conformer | shape | energy above the lowest (kJ/mol) |
| --- | --- | --- |
| 1 | C1-C2-C3-C4 2°; C8-C9-C10-O11 0°; C9-C10-O12-C13 -180° | 0.00 |
| 2 | C1-C2-C3-C4 180°; C8-C9-C10-O11 0°; C9-C10-O12-C13 -180° | 0.14 |
| 3 | C1-C2-C3-C4 0°; C8-C9-C10-O11 180°; C9-C10-O12-C13 -180° | 1.91 |
| 4 | C1-C2-C3-C4 180°; C8-C9-C10-O11 -180°; C9-C10-O12-C13 -180° | 1.98 |

C=Cc1ccc2ccc(C(=O)OC)nc2c1:

| conformer | shape | energy above the lowest (kJ/mol) |
| --- | --- | --- |
| 1 | C1-C2-C3-C4 0°; C8-C9-C10-O11 -1°; C9-C10-O12-C13 -180° | 0.00 |
| 2 | C1-C2-C3-C4 161°; C8-C9-C10-O11 2°; C9-C10-O12-C13 -180° | 3.16 |
| 3 | C1-C2-C3-C4 -1°; C8-C9-C10-O11 -175°; C9-C10-O12-C13 180° | 6.12 |

C=Cc1ccc2ccc(C(C)(C)C)cc2n1:

| conformer | shape | energy above the lowest (kJ/mol) |
| --- | --- | --- |
| 1 | C1-C2-C3-C4 1°; C8-C9-C10-C11 180° | 0.00 |
| 2 | C1-C2-C3-C4 180°; C8-C9-C10-C11 -180° | 0.05 |
| 3 | C1-C2-C3-C4 0°; C8-C9-C10-C11 121° | 3.39 |
| 4 | C1-C2-C3-C4 -179°; C8-C9-C10-C11 0° | 3.75 |

C=Cc1ccc2ccc(C(N)=O)cc2n1:

| conformer | shape | energy above the lowest (kJ/mol) |
| --- | --- | --- |
| 1 | C1-C2-C3-C4 -1°; C8-C9-C10-N11 163°; C9-C10-N11-H23 -20° | 0.00 |
| 2 | C1-C2-C3-C4 179°; C8-C9-C10-N11 162°; C9-C10-N11-H23 -173° | 0.26 |
| 3 | C1-C2-C3-C4 1°; C8-C9-C10-N11 -21°; C9-C10-N11-H23 -171° | 5.04 |
| 4 | C1-C2-C3-C4 179°; C8-C9-C10-N11 23°; C9-C10-N11-H23 22° | 5.09 |